Conformers of COC(=O)[C@H]1CC[C@@H]([P@](C)CCCn2cnnn2)C1 (computed, gas phase, atoms numbered as in the SMILES, hydrogens last, from a machine-learned potential, ±0.004 eV)

conformer: shape, energy above the lowest (eV)
1: C1-O2-C3-O4 -3°; O2-C3-C5-C6 141°; C7-C8-P9-C10 -171°; C8-P9-C11-C12 -73°; P9-C11-C12-C13 -177°, 0.000
2: C1-O2-C3-O4 -2°; O2-C3-C5-C6 167°; C7-C8-P9-C10 175°; C8-P9-C11-C12 -100°; P9-C11-C12-C13 169°, 0.068
3: C1-O2-C3-O4 0°; O2-C3-C5-C6 167°; C7-C8-P9-C10 178°; C8-P9-C11-C12 -176°; P9-C11-C12-C13 -178°, 0.081
4: C1-O2-C3-O4 1°; O2-C3-C5-C6 86°; C7-C8-P9-C10 -76°; C8-P9-C11-C12 -92°; P9-C11-C12-C13 -56°, 0.099
5: C1-O2-C3-O4 0°; O2-C3-C5-C6 90°; C7-C8-P9-C10 -80°; C8-P9-C11-C12 55°; P9-C11-C12-C13 -169°, 0.141